Bond lengths and angles, computed (gas phase, atoms numbered as in the SMILES, hydrogens last)

**C=C(C)[C@@H](C=O)CC**

{"bond": "C1=C2", "length_angstrom": 1.335}
{"bond": "C2-C3", "length_angstrom": 1.500}
{"bond": "C2-C4", "length_angstrom": 1.514}
{"bond": "C4-C5", "length_angstrom": 1.515}
{"bond": "C5=O6", "length_angstrom": 1.206}
{"bond": "C4-C7", "length_angstrom": 1.524}
{"bond": "C7-C8", "length_angstrom": 1.521}

{"angle": "C1-C2-C3", "value_degrees": 122.2}
{"angle": "C1-C2-C4", "value_degrees": 121.1}
{"angle": "C3-C2-C4", "value_degrees": 116.6}
{"angle": "C2-C4-C5", "value_degrees": 107.5}
{"angle": "C2-C4-C7", "value_degrees": 114.1}
{"angle": "C5-C4-C7", "value_degrees": 111.9}
{"angle": "C4-C5-O6", "value_degrees": 124.7}
{"angle": "C4-C7-C8", "value_degrees": 112.3}

**O=[N+]([O-])c1cnc2c(n1)[C@@H]1COCC[C@@H]1CC2**

{"bond": "O1=N2", "length_angstrom": 1.213}
{"bond": "N2-O3", "length_angstrom": 1.225}
{"bond": "N2-C4", "length_angstrom": 1.482}
{"bond": "C4:C5", "length_angstrom": 1.386}
{"bond": "C5:N6", "length_angstrom": 1.331}
{"bond": "N6:C7", "length_angstrom": 1.336}
{"bond": "C7:C8", "length_angstrom": 1.406}
{"bond": "C8:N9", "length_angstrom": 1.335}
{"bond": "C8-C10", "length_angstrom": 1.502}
{"bond": "C10-C11", "length_angstrom": 1.534}
{"bond": "C11-O12", "length_angstrom": 1.409}
{"bond": "O12-C13", "length_angstrom": 1.417}
{"bond": "C13-C14", "length_angstrom": 1.518}
{"bond": "C14-C15", "length_angstrom": 1.529}
{"bond": "C15-C16", "length_angstrom": 1.527}
{"bond": "C16-C17", "length_angstrom": 1.523}
{"bond": "N9:C4", "length_angstrom": 1.312}
{"bond": "C15-C10", "length_angstrom": 1.534}
{"bond": "C17-C7", "length_angstrom": 1.501}

{"angle": "O1-N2-O3", "value_degrees": 125.9}
{"angle": "O1-N2-C4", "value_degrees": 118.2}
{"angle": "O3-N2-C4", "value_degrees": 115.9}
{"angle": "N2-C4-C5", "value_degrees": 119.3}
{"angle": "N2-C4-N9", "value_degrees": 116.4}
{"angle": "C5-C4-N9", "value_degrees": 124.3}
{"angle": "C4-C5-N6", "value_degrees": 119.6}
{"angle": "C5-N6-C7", "value_degrees": 117.7}
{"angle": "N6-C7-C8", "value_degrees": 121.4}
{"angle": "N6-C7-C17", "value_degrees": 117.1}
{"angle": "C8-C7-C17", "value_degrees": 121.5}
{"angle": "C7-C8-N9", "value_degrees": 120.7}
{"angle": "C7-C8-C10", "value_degrees": 122.6}
{"angle": "N9-C8-C10", "value_degrees": 116.7}

**N#C/C=C(/O)CCF**

{"bond": "N1#C2", "length_angstrom": 1.160}
{"bond": "C2-C3", "length_angstrom": 1.420}
{"bond": "C3=C4", "length_angstrom": 1.344}
{"bond": "C4-O5", "length_angstrom": 1.349}
{"bond": "C4-C6", "length_angstrom": 1.497}
{"bond": "C6-C7", "length_angstrom": 1.513}
{"bond": "C7-F8", "length_angstrom": 1.403}

{"angle": "N1-C2-C3", "value_degrees": 179.4}
{"angle": "C2-C3-C4", "value_degrees": 121.3}
{"angle": "C3-C4-O5", "value_degrees": 118.3}
{"angle": "C3-C4-C6", "value_degrees": 124.5}
{"angle": "O5-C4-C6", "value_degrees": 117.2}
{"angle": "C4-C6-C7", "value_degrees": 113.0}
{"angle": "C6-C7-F8", "value_degrees": 109.2}

**CC(=O)Nc1cccc(Br)n1**

{"bond": "C1-C2", "length_angstrom": 1.508}
{"bond": "C2=O3", "length_angstrom": 1.214}
{"bond": "C2-N4", "length_angstrom": 1.373}
{"bond": "N4-C5", "length_angstrom": 1.394}
{"bond": "C5:C6", "length_angstrom": 1.394}
{"bond": "C6:C7", "length_angstrom": 1.387}
{"bond": "C7:C8", "length_angstrom": 1.388}
{"bond": "C8:C9", "length_angstrom": 1.388}
{"bond": "C9-Br10", "length_angstrom": 1.893}
{"bond": "C9:N11", "length_angstrom": 1.317}
{"bond": "N11:C5", "length_angstrom": 1.338}

{"angle": "C1-C2-O3", "value_degrees": 122.3}
{"angle": "C1-C2-N4", "value_degrees": 114.1}
{"angle": "O3-C2-N4", "value_degrees": 123.5}
{"angle": "C2-N4-C5", "value_degrees": 128.5}
{"angle": "N4-C5-C6", "value_degrees": 124.3}
{"angle": "N4-C5-N11", "value_degrees": 112.4}
{"angle": "C6-C5-N11", "value_degrees": 123.4}
{"angle": "C5-C6-C7", "value_degrees": 117.2}
{"angle": "C6-C7-C8", "value_degrees": 120.5}
{"angle": "C7-C8-C9", "value_degrees": 116.5}
{"angle": "C8-C9-Br10", "value_degrees": 118.9}
{"angle": "C8-C9-N11", "value_degrees": 124.9}
{"angle": "Br10-C9-N11", "value_degrees": 116.2}
{"angle": "C9-N11-C5", "value_degrees": 117.5}

**N#Cc1ccc(COC(=O)/C=C/C(F)(F)F)cc1**

{"bond": "N1#C2", "length_angstrom": 1.158}
{"bond": "C2-C3", "length_angstrom": 1.435}
{"bond": "C3:C4", "length_angstrom": 1.396}
{"bond": "C4:C5", "length_angstrom": 1.386}
{"bond": "C5:C6", "length_angstrom": 1.395}
{"bond": "C6-C7", "length_angstrom": 1.501}
{"bond": "C7-O8", "length_angstrom": 1.445}
{"bond": "O8-C9", "length_angstrom": 1.342}
{"bond": "C9=O10", "length_angstrom": 1.205}
{"bond": "C9-C11", "length_angstrom": 1.483}
{"bond": "C11=C12", "length_angstrom": 1.329}
{"bond": "C12-C13", "length_angstrom": 1.493}
{"bond": "C13-F14", "length_angstrom": 1.333}
{"bond": "C13-F15", "length_angstrom": 1.338}
{"bond": "C13-F16", "length_angstrom": 1.337}
{"bond": "C6:C17", "length_angstrom": 1.394}
{"bond": "C17:C18", "length_angstrom": 1.388}
{"bond": "C18:C3", "length_angstrom": 1.396}

{"angle": "N1-C2-C3", "value_degrees": 179.8}
{"angle": "C2-C3-C4", "value_degrees": 119.7}
{"angle": "C2-C3-C18", "value_degrees": 119.9}
{"angle": "C4-C3-C18", "value_degrees": 120.4}
{"angle": "C3-C4-C5", "value_degrees": 119.4}
{"angle": "C4-C5-C6", "value_degrees": 120.6}
{"angle": "C5-C6-C7", "value_degrees": 119.7}
{"angle": "C5-C6-C17", "value_degrees": 119.5}
{"angle": "C7-C6-C17", "value_degrees": 120.7}
{"angle": "C6-C7-O8", "value_degrees": 110.7}
{"angle": "C7-O8-C9", "value_degrees": 115.3}
{"angle": "O8-C9-O10", "value_degrees": 124.6}
{"angle": "O8-C9-C11", "value_degrees": 110.4}
{"angle": "O10-C9-C11", "value_degrees": 125.0}